## Geometry, computed (isolated molecules, Å, at the energy minimum)

13
C4H7NS
H -1.45 -0.14 -0.46
C -0.23 2.12 -1.13
C 0.10 -1.19 0.48
H 1.66 0.97 1.53
H 0.28 3.05 -1.27
H -0.04 -3.19 0.80
C -0.42 -0.11 -0.12
H -1.18 1.97 -1.63
H -1.46 -2.47 0.28
C 0.28 1.14 -0.36
H 1.13 -1.19 0.81
S 1.91 1.38 0.29
N -0.59 -2.35 0.78

Structure: C=C(S)/C=C/N

13
C4H7NS
C 1.41 -0.35 -0.26
H -1.04 2.10 -1.68
H 0.76 -0.11 1.65
C -1.52 -0.42 0.73
S -2.04 1.35 -1.21
H 2.43 -0.24 1.48
H -2.47 -0.12 1.15
H -1.00 -1.26 1.18
N 1.53 -0.48 1.11
H 0.36 -0.05 -2.03
C -1.02 0.18 -0.36
C 0.28 -0.10 -0.96
H 2.33 -0.51 -0.80

Structure: C=C(S)/C=C\N

19
C6H11NS
C -0.10 -2.48 -2.04
C -0.16 0.91 -0.61
S 1.79 -1.75 -0.29
H -0.90 -2.31 -2.75
H 0.93 2.78 0.84
H -0.69 -1.07 1.02
H 0.27 -3.48 -1.93
H -0.48 0.14 -2.50
N 0.17 0.83 0.75
C 0.39 -1.46 -1.33
C -0.64 -0.10 1.52
H -0.19 -0.24 2.50
H -1.66 0.28 1.65
H 1.69 -0.60 0.40
C 0.25 2.13 1.39
H -0.48 1.89 -0.96
C -0.11 -0.09 -1.51
H 0.65 2.01 2.40
H -0.73 2.61 1.46

Structure: C=C(S)/C=C\N(C)C

14
C5H7NSi
H 0.17 0.63 2.48
C -0.17 0.75 -0.25
H 0.16 1.77 -2.09
Si -0.88 0.88 1.47
H -0.69 2.74 -0.77
C 0.58 -1.60 -0.02
H -1.95 -0.12 1.67
C 0.45 -0.47 -0.74
C 1.21 -2.77 -0.55
C -0.24 1.81 -1.08
H 0.84 -0.46 -1.76
H 0.22 -1.67 1.00
H -1.43 2.24 1.63
N 1.71 -3.72 -0.98

Structure: C=C([SiH3])/C=C/C#N

18
C6H10OSi
C -1.36 0.43 0.52
H 0.06 -1.19 0.77
H -1.85 1.87 -1.78
C 2.11 -0.53 -0.89
C 2.39 -1.84 -0.18
H 0.72 1.10 -1.17
H -3.12 2.46 0.19
O 2.90 -0.06 -1.68
C 0.84 0.17 -0.61
H 3.36 -2.21 -0.51
H -0.79 3.08 -0.01
H 2.40 -1.69 0.90
C -0.10 -0.26 0.24
Si -1.80 2.04 -0.32
H 1.62 -2.57 -0.40
C -2.22 -0.11 1.40
H -2.00 -1.05 1.90
H -3.16 0.36 1.64

Structure: C=C([SiH3])/C=C/C(C)=O